Deprotonation enthalpies (calculated, gas phase, 298.15 K, ±1.9 kJ/mol)

N#CCSSCC=O:

| ion formed | atom | deprotonation enthalpy (kJ/mol) |
| --- | --- | --- |
| N#CCSS[CH-]C=O | C | 1394.2 |
| N#C[CH-]SSCC=O | C | 1410.8 |

NCSSCC(N)=O:

| ion formed | atom | deprotonation enthalpy (kJ/mol) |
| --- | --- | --- |
| [NH-]C(=O)CSSCN | N | 1448.5 |
| NCSS[CH-]C(N)=O | C | 1464.3 |

NCSSCCC(=O)O:

| ion formed | atom | deprotonation enthalpy (kJ/mol) |
| --- | --- | --- |
| NCSSCCC(=O)[O-] | O | 1396.9 |
| NCSSC[CH-]C(=O)O | C | 1482.2 |

O=C(O)CCSSCO:

| ion formed | atom | deprotonation enthalpy (kJ/mol) |
| --- | --- | --- |
| O=C([O-])CCSSCO | O | 1369.4 |
| O=C(O)[CH-]CSSCO | C | 1488.6 |

O=CCSSCCF:

| ion formed | atom | deprotonation enthalpy (kJ/mol) |
| --- | --- | --- |
| O=C[CH-]SSCCF | C | 1415.8 |

O=[N+]([O-])CSSCCO:

| ion formed | atom | deprotonation enthalpy (kJ/mol) |
| --- | --- | --- |
| O=[N+]([O-])[CH-]SSCCO | C | 1391.6 |

C=CCC[N+](=O)[O-]:

| ion formed | atom | deprotonation enthalpy (kJ/mol) |
| --- | --- | --- |
| C=CC[CH-][N+](=O)[O-] | C | 1480.1 |